## Computed conformers (isolated molecules, atoms numbered as in the SMILES, hydrogens last, machine-learned potential, ±0.4 kJ/mol)

### O=C(/C=C/F)C[C@H]1CO1

conformer: shape | relative energy (kJ/mol)
1: O1-C2-C3-C4 173°; O1-C2-C6-C7 -97°; C2-C6-C7-C8 -156° | 0.00
2: O1-C2-C3-C4 -5°; O1-C2-C6-C7 -118°; C2-C6-C7-C8 -148° | 1.80
3: O1-C2-C3-C4 -1°; O1-C2-C6-C7 -1°; C2-C6-C7-C8 94° | 2.81
4: O1-C2-C3-C4 179°; O1-C2-C6-C7 0°; C2-C6-C7-C8 95° | 3.69
5: O1-C2-C3-C4 -168°; O1-C2-C6-C7 89°; C2-C6-C7-C8 -21° | 4.28

### FC(F)(F)Oc1cc2ccccc2nn1

1: F1-C2-O5-C6 62°; C2-O5-C6-C7 -179° | 0.00
2: F1-C2-O5-C6 -61°; C2-O5-C6-C7 0° | 2.82

### Cc1ncccc1CC(=O)C1([N+](=O)[O-])CCC1

1: C6-C7-C8-C9 -104°; C7-C8-C9-O10 -127°; C8-C9-C11-N12 40°; C9-C11-N12-O13 -140° | 0.00
2: C6-C7-C8-C9 -104°; C7-C8-C9-O10 -133°; C8-C9-C11-N12 45°; C9-C11-N12-O13 -146° | 0.51
3: C6-C7-C8-C9 -105°; C7-C8-C9-O10 7°; C8-C9-C11-N12 -36°; C9-C11-N12-O13 107° | 2.83
4: C6-C7-C8-C9 101°; C7-C8-C9-O10 9°; C8-C9-C11-N12 -35°; C9-C11-N12-O13 103° | 4.04

### COc1ccc2nc(OC(C)=O)[nH]c2c1

1: C1-O2-C3-C4 179°; N7-C8-O9-C10 -180°; C8-O9-C10-C11 180°; hydrogen bond N13-H···O12 2.02 Å | 0.00
2: C1-O2-C3-C4 -179°; N7-C8-O9-C10 179°; C8-O9-C10-C11 180°; hydrogen bond N13-H···O12 2.02 Å | 1.75
3: C1-O2-C3-C4 0°; N7-C8-O9-C10 -178°; C8-O9-C10-C11 -180°; hydrogen bond N13-H···O12 2.03 Å | 1.93

### C[C@](N)(S)C#N

1: C1-C2-N3-H10 61°; C1-C2-S4-H12 66° | 0.00
2: C1-C2-N3-H10 64°; C1-C2-S4-H12 -165° | 2.72
3: C1-C2-N3-H10 -177°; C1-C2-S4-H12 54° | 3.83
4: C1-C2-N3-H10 -51°; C1-C2-S4-H12 -42° | 9.49

### COC[C@H]1CC[C@H](P(C)C)[C@](C(N)=O)(P(C)C)[C@H]1F

1: C1-O2-C3-C4 176°; O2-C3-C4-C5 173°; C6-C7-P8-C9 -33°; C7-C11-C12-N13 -19°; C11-C12-N13-H37 -172°; C3 on C4 equatorial; P8 on C7 equatorial; C12 on C11 equatorial; P15 on C11 axial; F19 on C18 axial | 0.00
2: C1-O2-C3-C4 -178°; O2-C3-C4-C5 63°; C6-C7-P8-C9 -33°; C7-C11-C12-N13 -19°; C11-C12-N13-H37 -21°; C3 on C4 equatorial; P8 on C7 equatorial; C12 on C11 equatorial; P15 on C11 axial; F19 on C18 axial | 3.35
3: C1-O2-C3-C4 -172°; O2-C3-C4-C5 -56°; C6-C7-P8-C9 -19°; C7-C11-C12-N13 162°; C11-C12-N13-H37 -179° | 33.36
4: C1-O2-C3-C4 -178°; O2-C3-C4-C5 -44°; C6-C7-P8-C9 63°; C7-C11-C12-N13 -28°; C11-C12-N13-H37 -169° | 35.13
5: C1-O2-C3-C4 -178°; O2-C3-C4-C5 67°; C6-C7-P8-C9 71°; C7-C11-C12-N13 -158°; C11-C12-N13-H37 36°; C3 on C4 equatorial; P8 on C7 equatorial; C12 on C11 equatorial; P15 on C11 axial; F19 on C18 axial | 38.40